Distorted molecules, calculated forces (eV/Å, ±0.009) and positions (Å). Atoms in the order of the SMILES, hydrogens last

# OB(O)/C=C(/O)CC(F)(F)F

Energy above the relaxed shape: 1.122 eV

atom Fx Fy Fz x y z
O1 -0.117 -1.032 -0.817 2.000 -0.835 0.014
B2 -0.351 4.153 3.335 0.994 -1.592 -0.612
O3 1.832 -1.348 -1.012 1.360 -2.585 -1.358
C4 0.215 -1.894 -1.401 -0.499 -1.160 -0.269
C5 -2.399 -1.458 -0.481 -0.954 -0.096 0.396
O6 -0.122 -1.177 -0.977 -2.312 0.099 0.613
C7 3.386 2.022 2.376 -0.227 0.971 0.989
C8 6.265 -2.282 3.522 -0.115 2.217 0.088
F9 -1.393 -1.777 -0.783 0.756 3.217 0.682
F10 0.059 0.425 -1.157 0.501 1.837 -1.012
F11 -5.325 2.994 -1.687 -1.184 2.749 -0.101
H12 -0.411 0.342 0.204 2.862 -1.210 -0.234
H13 -1.540 -1.331 -1.063 0.623 -3.020 -1.699
H14 0.639 1.042 0.651 -1.270 -1.887 -0.685
H15 0.567 1.054 0.741 -2.784 -0.626 0.127
H16 -0.747 0.217 -0.797 0.814 0.653 1.251
H17 -0.556 0.054 -0.656 -0.586 1.254 1.993

# OB(O)[C@@H]1C[C@@H]1c1ccc(C(F)(F)F)cc1

Energy above the relaxed shape: 0.896 eV

atom Fx Fy Fz x y z
O1 -0.003 0.028 0.012 -0.284 1.952 1.430
B2 -0.006 -0.006 -0.019 -0.619 2.723 0.353
O3 -0.003 0.000 0.012 -0.329 4.053 0.415
C4 0.000 -0.007 0.016 -1.341 2.210 -0.930
C5 0.025 0.012 -0.044 -2.508 1.242 -0.794
C6 -0.028 0.014 -0.008 -1.246 0.771 -1.425
C7 -0.018 -0.013 0.029 -0.351 -0.214 -0.754
C8 -0.151 0.010 -0.019 -0.841 -1.178 0.124
C9 0.010 0.248 -0.186 0.018 -2.079 0.750
C10 -0.262 -1.185 1.296 1.379 -2.021 0.493
C11 4.922 6.704 -9.573 2.258 -3.069 1.255
F12 -0.862 -0.795 0.749 3.410 -2.369 1.621
F13 -3.183 -4.371 6.350 1.762 -3.657 2.143
F14 -0.667 -0.286 1.142 2.769 -3.901 0.257
C15 0.334 -0.225 0.146 1.885 -1.071 -0.394
C16 -0.059 -0.108 0.059 1.026 -0.176 -1.006
H17 0.005 -0.018 -0.014 -0.420 1.011 1.299
H18 0.000 -0.005 -0.008 0.099 4.279 1.244
H19 0.003 0.000 0.002 -1.455 2.941 -1.718
H20 -0.012 -0.009 0.026 -2.736 0.895 0.204
H21 0.005 -0.003 0.003 -3.369 1.401 -1.424
H22 -0.002 0.001 0.014 -1.264 0.677 -2.503
H23 -0.007 0.016 -0.014 -1.904 -1.233 0.317
H24 -0.061 0.000 0.019 -0.372 -2.818 1.434
H25 -0.003 -0.014 0.018 2.947 -1.027 -0.588
H26 0.022 0.007 -0.009 1.418 0.574 -1.679

# FCF

Energy above the relaxed shape: 0.637 eV

atom Fx Fy Fz x y z
F1 -0.067 -1.300 1.012 0.668 1.118 -0.134
C2 -3.019 4.166 -9.309 0.073 -0.125 0.115
F3 1.217 -0.665 0.877 -1.296 0.163 0.075
H4 0.115 0.191 1.888 0.235 -0.677 -0.876
H5 1.754 -2.393 5.532 0.359 -0.534 0.932

# C=C[C@@H](CO)O/C=C/OC(F)(F)F

Energy above the relaxed shape: 2.980 eV

atom Fx Fy Fz x y z
C1 -0.051 -0.029 -0.029 -1.472 -0.770 -2.068
C2 -0.033 0.030 -0.003 -1.650 -0.699 -0.751
C3 0.061 0.071 -0.213 -1.220 0.474 0.073
C4 0.016 -0.035 -0.015 -2.406 1.338 0.464
O5 0.011 0.042 0.030 -2.013 2.452 1.229
O6 0.108 -0.010 -0.502 -0.652 0.062 1.323
C7 -7.789 2.215 11.680 0.599 -0.447 1.304
C8 4.494 -0.171 -17.780 1.439 -0.732 0.549
O9 3.358 -2.233 2.062 2.595 -1.299 0.473
C10 0.344 0.575 -0.231 3.661 -0.615 0.019
F11 -0.126 -0.141 0.005 3.809 0.562 0.625
F12 -0.075 -0.165 0.276 3.583 -0.370 -1.293
F13 -0.215 -0.016 -0.080 4.738 -1.343 0.246
H14 0.015 -0.005 0.005 -0.950 0.011 -2.606
H15 0.009 0.014 0.021 -1.845 -1.604 -2.645
H16 0.002 -0.002 -0.005 -2.170 -1.486 -0.217
H17 -0.064 -0.041 -0.013 -0.490 1.088 -0.462
H18 0.013 -0.012 0.007 -2.878 1.718 -0.440
H19 -0.017 -0.004 0.017 -3.132 0.719 0.999
H20 -0.004 -0.003 0.001 -1.525 2.117 1.985
H21 -0.646 0.155 1.077 0.961 -0.678 2.296
H22 0.589 -0.238 3.692 1.097 -0.541 -0.794

# C=C[C@@H](OC(=O)COc1ccccc1)P(C)C

Energy above the relaxed shape: 2.886 eV

atom Fx Fy Fz x y z
C1 -0.029 -0.040 -0.002 -1.522 -3.867 -1.069
C2 0.018 0.027 -0.012 -0.566 -3.213 -0.413
C3 -0.003 -0.007 0.021 -0.311 -1.753 -0.585
O4 -0.011 0.002 -0.006 -0.375 -1.087 0.703
C5 0.032 -0.001 0.010 -1.588 -0.683 1.091
O6 -0.021 -0.004 -0.008 -2.607 -0.829 0.469
C7 -0.042 -0.043 0.031 -1.547 -0.029 2.463
O8 -0.176 0.015 -0.130 -0.318 0.573 2.781
C9 -0.710 -1.258 0.804 0.066 1.631 2.008
C10 -3.856 -5.546 3.235 1.378 2.067 2.197
C11 14.330 4.795 2.021 1.555 3.039 1.418
C12 -5.236 2.491 -4.481 1.046 3.784 0.534
C13 -1.296 0.465 -0.988 -0.256 3.344 0.353
C14 -0.207 0.020 -0.100 -0.756 2.266 1.082
P15 0.008 -0.022 0.013 1.409 -1.415 -1.216
C16 -0.029 0.009 0.001 1.234 0.387 -1.510
C17 -0.017 0.005 -0.015 1.146 -2.034 -2.925
H18 0.011 -0.002 0.005 -2.197 -3.347 -1.736
H19 0.005 0.028 -0.002 -1.659 -4.932 -0.948
H20 -0.003 -0.005 0.005 0.099 -3.733 0.267
H21 -0.003 0.003 -0.008 -1.061 -1.309 -1.242
H22 0.006 -0.005 0.000 -2.382 0.669 2.524
H23 -0.017 -0.008 0.004 -1.697 -0.812 3.205
H24 0.281 0.422 -0.246 1.997 1.549 2.915
H25 -3.304 -1.061 -0.486 2.880 3.466 1.612
H26 0.385 -0.228 0.363 1.424 4.619 -0.038
H27 -0.204 -0.066 -0.036 -0.899 3.834 -0.365
H28 0.041 0.012 0.010 -1.772 1.940 0.911
H29 0.012 -0.006 0.006 0.330 0.627 -2.074
H30 0.002 -0.007 -0.005 1.212 0.915 -0.558
H31 0.015 0.009 -0.011 2.102 0.734 -2.069
H32 0.005 -0.001 -0.003 2.009 -1.757 -3.529
H33 0.009 0.002 0.010 0.247 -1.617 -3.383
H34 0.002 0.004 -0.001 1.071 -3.120 -2.918

# C=C[C@@H](N)OC/C=C\C(F)(F)F

Energy above the relaxed shape: 0.677 eV

atom Fx Fy Fz x y z
C1 -5.464 0.176 0.773 -1.012 -0.983 -2.006
C2 4.558 -1.157 -1.221 0.239 -1.073 -2.191
C3 1.404 1.120 0.560 1.228 -0.096 -1.653
N4 -2.527 -1.551 -1.606 1.782 0.693 -2.710
O5 0.103 0.351 -1.961 0.682 0.803 -0.655
C6 -1.395 -3.173 1.377 0.552 0.234 0.567
C7 0.763 -0.404 0.060 -0.103 1.201 1.487
C8 -0.424 2.725 0.853 -0.860 0.929 2.538
C9 -0.959 -1.342 -0.906 -1.337 -0.371 2.940
F10 -0.341 0.519 1.206 -1.902 -0.413 4.122
F11 -0.858 0.101 -0.606 -2.255 -0.841 2.082
F12 1.800 -1.136 0.288 -0.408 -1.287 2.923
H13 0.680 -0.769 -0.601 -1.493 -0.182 -1.391
H14 0.637 0.635 0.296 -1.721 -1.723 -2.436
H15 -0.657 0.951 0.794 0.707 -1.882 -2.825
H16 -0.731 -0.154 -0.126 2.116 -0.577 -1.176
H17 1.661 1.655 0.942 2.430 1.328 -2.396
H18 0.575 -0.341 0.398 1.038 1.181 -3.226
H19 0.407 0.474 0.239 1.500 -0.149 0.955
H20 0.479 1.540 -0.072 -0.045 -0.762 0.531
H21 -0.079 0.547 -0.110 0.192 2.214 1.315
H22 0.368 -0.765 -0.577 -1.238 1.768 3.166